# Calculated electron affinities of radicals (isolated molecules, 298.15 K, from a machine-learned potential, ±3 kJ/mol)

| radical | anion | electron affinity (kJ/mol) |
| --- | --- | --- |
| CSC[N]c1cccc(C(C)C)c1 | CSC[N-]c1cccc(C(C)C)c1 | 191.5 |
| [CH2]C(=O)Nc1cccc(C(=O)NCOC(C)=O)c1 | [CH2-]C(=O)Nc1cccc(C(=O)NCOC(C)=O)c1 | 212.2 |
| [CH2]C(=O)OCNC(=O)c1cccc(NC(C)=O)c1 | [CH2-]C(=O)OCNC(=O)c1cccc(NC(C)=O)c1 | 224.6 |
| CC(=O)[N]c1cccc(C(=O)NCOC(C)=O)c1 | CC(=O)[N-]c1cccc(C(=O)NCOC(C)=O)c1 | 295.0 |
| CC(=O)Nc1cccc(C(=O)[N]COC(C)=O)c1 | CC(=O)Nc1cccc(C(=O)[N-]COC(C)=O)c1 | 328.8 |
| [O]C(=O)c1ccnc(Cl)n1 | O=C([O-])c1ccnc(Cl)n1 | 398.1 |